## Calculated bond dissociation enthalpy by substituent (gas phase, 298.15 K, ±2 kJ/mol)

| substituent | molecule | product | bond dissociation enthalpy (kJ/mol) |
| --- | --- | --- | --- |
| chloro | CSCC(O)CCl | CSC[CH]CCl + [OH] | 398.3 |
| formyl | CSCC(O)CC=O | CSC[CH]CC=O + [OH] | 400.6 |
| dimethylamino | CSCC(O)CN(C)C | CSC[CH]CN(C)C + [OH] | 402.1 |
| methylsulfonyl | CSCC(O)CS(C)(=O)=O | CSC[CH]CS(C)(=O)=O + [OH] | 402.2 |
| H | CSCC(C)O | C[CH]CSC + [OH] | 402.5 |
| cyclopropyl | CSCC(O)CC1CC1 | CSC[CH]CC1CC1 + [OH] | 403.0 |
| ethyl | CCCC(O)CSC | CCC[CH]CSC + [OH] | 403.2 |
| ethynyl | C#CCC(O)CSC | C#CC[CH]CSC + [OH] | 407.5 |

| substituent | molecule | product | bond dissociation enthalpy (kJ/mol) |
| --- | --- | --- | --- |
| dihydroxyboryl | N#Cc1ccc(CPB(O)O)cc1 | N#Cc1ccc([CH]PB(O)O)cc1 + [H] | 347.1 |
| dimethylphosphino | CP(C)PCc1ccc(C#N)cc1 | CP(C)P[CH]c1ccc(C#N)cc1 + [H] | 358.5 |
| benzyl | N#Cc1ccc(CPCc2ccccc2)cc1 | N#Cc1ccc([CH]PCc2ccccc2)cc1 + [H] | 359.9 |
| cyclobutyl | N#Cc1ccc(CPC2CCC2)cc1 | N#Cc1ccc([CH]PC2CCC2)cc1 + [H] | 362.3 |
| 4-aminophenyl | N#Cc1ccc(CPc2ccc(N)cc2)cc1 | N#Cc1ccc([CH]Pc2ccc(N)cc2)cc1 + [H] | 366.3 |
| carboxy | N#Cc1ccc(CPC(=O)O)cc1 | N#Cc1ccc([CH]PC(=O)O)cc1 + [H] | 367.2 |
| chloro | N#Cc1ccc(CPCl)cc1 | N#Cc1ccc([CH]PCl)cc1 + [H] | 367.9 |
| 4-methylphenyl | Cc1ccc(PCc2ccc(C#N)cc2)cc1 | Cc1ccc(P[CH]c2ccc(C#N)cc2)cc1 + [H] | 374.9 |

| substituent | molecule | product | bond dissociation enthalpy (kJ/mol) |
| --- | --- | --- | --- |
| H | C#CC(C)(O)OC | C#CC(C)([O])OC + [H] | 451.9 |
| carboxymethyl | C#CC(O)(CCC(=O)O)OC | C#CC([O])(CCC(=O)O)OC + [H] | 452.9 |
| difluoromethyl | C#CC(O)(CC(F)F)OC | C#CC([O])(CC(F)F)OC + [H] | 455.4 |
| methylthio | C#CC(O)(CSC)OC | C#CC([O])(CSC)OC + [H] | 463.3 |
| acetamido | C#CC(O)(CNC(C)=O)OC | C#CC([O])(CNC(C)=O)OC + [H] | 464.9 |
| nitro | C#CC(O)(C[N+](=O)[O-])OC | C#CC([O])(C[N+](=O)[O-])OC + [H] | 472.3 |